## Electron affinities of radicals, calculated (gas phase, 298.15 K, machine-learned potential, ±0.02 eV)

radical: anion; electron affinity (eV)
[CH2]C(=O)c1cccc(CO)c1: [CH2-]C(=O)c1cccc(CO)c1; 2.196
CC(=O)c1cccc(C[O])c1: CC(=O)c1cccc(C[O-])c1; 2.446